## Deprotonation enthalpies (calculated, gas phase, 298.15 K, ±0.5 kcal/mol)

### O=CCC#CCF

ion formed	atom	deprotonation enthalpy (kcal/mol)
O=C[CH-]C#CCF	C	339.8

### NC1SCCCC1O

ion formed	atom	deprotonation enthalpy (kcal/mol)
NC1SCCCC1[O-]	O	367.0

### CS(=O)(=O)CNCS

ion formed	atom	deprotonation enthalpy (kcal/mol)
CS(=O)(=O)CNC[S-]	S	338.8
[CH2-]S(=O)(=O)CNCS	C	359.8
CS(=O)(=O)[CH-]NCS	C	362.4